Bond strengths of CC1CC(N(C)C)CO1 (calculated, gas phase, 298.15 K, ±0.5 kcal/mol)

bond: radicals formed | bond dissociation enthalpy (kcal/mol)
- C-H: [CH2]C1CC(N(C)C)CO1 + [H] | 102.8
- C-H: CC1[CH]C(N(C)C)CO1 + [H] | 99.0
- C-H: CC1CC(N(C)C)[CH]O1 + [H] | 94.3
- C-H: [CH2]N(C)C1COC(C)C1 + [H] | 93.3
- C-H: C[C]1CC(N(C)C)CO1 + [H] | 92.7
- C-H: CC1C[C](N(C)C)CO1 + [H] | 91.3
- C-C: [CH3] + CN(C)C1C[CH]OC1 | 86.2
- C-N: C[N]C1COC(C)C1 + [CH3] | 78.1
- C-N: CC1C[CH]CO1 + C[N]C | 77.6